## Conformers (computed, gas phase, atoms numbered as in the SMILES, hydrogens last, ±0.4 kJ/mol)

### CC[C@@H]1CCCC[C@]1(C=O)[C@@H](C)c1cncc(Br)c1

| conformer | shape | relative energy (kJ/mol) |
| --- | --- | --- |
| 1 | C1-C2-C3-C4 -84°; C7-C8-C9-O10 143°; C7-C8-C11-C12 75°; C8-C11-C13-C14 -59°; C2 on C3 axial; C9 on C8 axial; C11 on C8 equatorial | 0.0 |
| 2 | C1-C2-C3-C4 -80°; C7-C8-C9-O10 106°; C7-C8-C11-C12 49°; C8-C11-C13-C14 118°; C2 on C3 equatorial; C9 on C8 equatorial; C11 on C8 axial | 3.6 |
| 3 | C1-C2-C3-C4 -66°; C7-C8-C9-O10 -142°; C7-C8-C11-C12 -78°; C8-C11-C13-C14 -85°; C2 on C3 equatorial; C9 on C8 equatorial; C11 on C8 axial | 4.8 |
| 4 | C1-C2-C3-C4 -173°; C7-C8-C9-O10 -105°; C7-C8-C11-C12 53°; C8-C11-C13-C14 -71°; C2 on C3 equatorial; C9 on C8 equatorial; C11 on C8 axial | 7.3 |
| 5 | C1-C2-C3-C4 -83°; C7-C8-C9-O10 -41°; C7-C8-C11-C12 47°; C8-C11-C13-C14 -71°; C2 on C3 equatorial; C9 on C8 equatorial; C11 on C8 axial | 8.0 |

### CC[C@@H]1CCCC[C@]1(C=O)[C@H](C)c1cncc(Br)c1

| conformer | shape | relative energy (kJ/mol) |
| --- | --- | --- |
| 1 | C1-C2-C3-C4 -51°; C7-C8-C9-O10 -22°; C7-C8-C11-C12 179°; C8-C11-C13-C14 -102°; C2 on C3 axial; C9 on C8 axial; C11 on C8 equatorial | 0.0 |
| 2 | C1-C2-C3-C4 -76°; C7-C8-C9-O10 -141°; C7-C8-C11-C12 53°; C8-C11-C13-C14 -105°; C2 on C3 equatorial; C9 on C8 equatorial; C11 on C8 axial | 12.2 |
| 3 | C1-C2-C3-C4 -53°; C7-C8-C9-O10 -36°; C7-C8-C11-C12 -47°; C8-C11-C13-C14 98°; C2 on C3 axial; C9 on C8 axial; C11 on C8 equatorial | 13.2 |
| 4 | C1-C2-C3-C4 -78°; C7-C8-C9-O10 -142°; C7-C8-C11-C12 55°; C8-C11-C13-C14 81°; C2 on C3 equatorial; C9 on C8 equatorial; C11 on C8 axial | 13.6 |
| 5 | C1-C2-C3-C4 -49°; C7-C8-C9-O10 -12°; C7-C8-C11-C12 68°; C8-C11-C13-C14 -117°; C2 on C3 axial; C9 on C8 axial; C11 on C8 equatorial | 14.0 |

### CC[C@@H]1CCCC[C@@H]1C(=O)c1cccc2nsnc12

| conformer | shape | relative energy (kJ/mol) |
| --- | --- | --- |
| 1 | C1-C2-C3-C4 -61°; C7-C8-C9-O10 -9°; C8-C9-C11-C12 153°; C2 on C3 axial; C9 on C8 equatorial | 0.0 |
| 2 | C1-C2-C3-C4 -66°; C7-C8-C9-O10 -83°; C8-C9-C11-C12 159°; C2 on C3 equatorial; C9 on C8 axial | 6.2 |
| 3 | C1-C2-C3-C4 -172°; C7-C8-C9-O10 -54°; C8-C9-C11-C12 -45°; C2 on C3 equatorial; C9 on C8 axial | 15.7 |
| 4 | C1-C2-C3-C4 72°; C7-C8-C9-O10 -15°; C8-C9-C11-C12 156°; C2 on C3 axial; C9 on C8 equatorial | 15.7 |